Electron affinities of radicals, calculated (isolated molecules, 298.15 K, ±0.5 kcal/mol):

radical	anion	electron affinity (kcal/mol)
CC(=O)N[N]C(N)=O	CC(=O)N[N-]C(N)=O	52.6
[CH2]C(=O)NNC(N)=O	[CH2-]C(=O)NNC(N)=O	52.8
CC[N]C(=O)NC(C)C	CC[N-]C(=O)NC(C)C	54.1
[CH2]C(=O)NNC(=O)NS	[CH2-]C(=O)NNC(=O)NS	54.6
CCNC(=O)[N]C(C)C	CCNC(=O)[N-]C(C)C	55.5
CC(=O)[N]NC(N)=O	CC(=O)[N-]NC(N)=O	57.7
CC(=O)N[N]C(=O)NS	CC(=O)N[N-]C(=O)NS	59.0
CC(=O)NNC(=O)N[S]	CC(=O)NNC(=O)N[S-]	59.1
CC(=O)[N]NC(=O)NS	CC(=O)[N-]NC(=O)NS	59.5
CC(=O)NNC(=O)[N]S	CC(=O)NNC(=O)[N-]S	60.2
CC(=O)NNC([NH])=O	CC(=O)NNC([NH-])=O	72.3
CC[N]C(=O)NC(=O)O	CC[N-]C(=O)NC(=O)O	83.6
CCNC(=O)[N]C(=O)O	CCNC(=O)[N-]C(=O)O	88.0
CCNC(=O)NC([O])=O	CCNC(=O)NC(=O)[O-]	97.6